Calculated bond lengths and angles (isolated molecules, atoms numbered as in the SMILES, hydrogens last):

**COC(=O)[C@@H]1C[C@H]1OC(F)(F)F**

bond: length (Å)
C1-O2: 1.433
O2-C3: 1.338
C3=O4: 1.207
C3-C5: 1.478
C5-C6: 1.517
C6-C7: 1.472
C7-O8: 1.410
O8-C9: 1.345
C9-F10: 1.335
C9-F11: 1.319
C9-F12: 1.335
C7-C5: 1.507

angle: value (degrees)
C1-O2-C3: 114.3
O2-C3-O4: 124.1
O2-C3-C5: 111.8
O4-C3-C5: 124.2
C3-C5-C6: 117.1
C3-C5-C7: 115.8
C6-C5-C7: 58.3
C5-C6-C7: 60.5
C6-C7-O8: 115.2
C6-C7-C5: 61.2
O8-C7-C5: 117.4
C7-O8-C9: 114.9
O8-C9-F10: 112.7
O8-C9-F11: 107.9

**COC(=O)[C@@H]1C[C@@]2(Br)CCCCC[C@H]2CCN1**

bond: length (Å)
C1-O2: 1.434
O2-C3: 1.340
C3=O4: 1.205
C3-C5: 1.527
C5-C6: 1.529
C6-C7: 1.535
C7-Br8: 2.007
C7-C9: 1.524
C9-C10: 1.529
C10-C11: 1.523
C11-C12: 1.522
C12-C13: 1.528
C13-C14: 1.538
C14-C15: 1.531
C15-C16: 1.543
C16-N17: 1.464
N17-C5: 1.443
C14-C7: 1.559

angle: value (degrees)
C1-O2-C3: 114.6
O2-C3-O4: 123.6
O2-C3-C5: 111.9
O4-C3-C5: 124.5
C3-C5-C6: 110.2
C3-C5-N17: 112.6
C6-C5-N17: 111.8
C5-C6-C7: 114.5
C6-C7-Br8: 101.7
C6-C7-C9: 109.9
C6-C7-C14: 115.3
Br8-C7-C9: 106.6
Br8-C7-C14: 106.1
C9-C7-C14: 115.7

**COC(=O)[C@@H]1C[C@]2(Br)CCCCC[C@@H]2CCN1**

bond: length (Å)
C1-O2: 1.432
O2-C3: 1.344
C3=O4: 1.203
C3-C5: 1.519
C5-C6: 1.520
C6-C7: 1.530
C7-Br8: 1.999
C7-C9: 1.531
C9-C10: 1.528
C10-C11: 1.526
C11-C12: 1.524
C12-C13: 1.528
C13-C14: 1.543
C14-C15: 1.534
C15-C16: 1.532
C16-N17: 1.463
N17-C5: 1.464
C14-C7: 1.537

angle: value (degrees)
C1-O2-C3: 114.6
O2-C3-O4: 123.5
O2-C3-C5: 109.9
O4-C3-C5: 126.7
C3-C5-C6: 110.6
C3-C5-N17: 106.2
C6-C5-N17: 112.8
C5-C6-C7: 117.5
C6-C7-Br8: 107.8
C6-C7-C9: 107.6
C6-C7-C14: 115.6
Br8-C7-C9: 105.3
Br8-C7-C14: 106.1
C9-C7-C14: 113.7

**COC(=O)[C@@H]1C[C@]2(Br)CCCCC[C@H]2CCN1**

bond: length (Å)
C1-O2: 1.433
O2-C3: 1.337
C3=O4: 1.206
C3-C5: 1.518
C5-C6: 1.529
C6-C7: 1.528
C7-Br8: 2.000
C7-C9: 1.534
C9-C10: 1.534
C10-C11: 1.527
C11-C12: 1.525
C12-C13: 1.530
C13-C14: 1.539
C14-C15: 1.538
C15-C16: 1.529
C16-N17: 1.455
N17-C5: 1.450
C14-C7: 1.542

angle: value (degrees)
C1-O2-C3: 114.5
O2-C3-O4: 123.5
O2-C3-C5: 112.0
O4-C3-C5: 124.5
C3-C5-C6: 110.6
C3-C5-N17: 108.8
C6-C5-N17: 110.5
C5-C6-C7: 116.5
C6-C7-Br8: 106.2
C6-C7-C9: 108.4
C6-C7-C14: 114.4
Br8-C7-C9: 104.3
Br8-C7-C14: 109.7
C9-C7-C14: 113.3

**COC(=O)[C@@H]1C[C@@]2(Cl)NCNC[C@@H](N(C)C)[C@@H]2N1C(C)(C)C**

bond: length (Å)
C1-O2: 1.430
O2-C3: 1.347
C3=O4: 1.200
C3-C5: 1.525
C5-C6: 1.530
C6-C7: 1.513
C7-Cl8: 1.909
C7-N9: 1.408
N9-C10: 1.463
C10-N11: 1.447
N11-C12: 1.469
C12-C13: 1.547
C13-N14: 1.461
N14-C15: 1.448
N14-C16: 1.450
C13-C17: 1.540
C17-N18: 1.479
N18-C19: 1.490
C19-C20: 1.523
C19-C21: 1.536
C19-C22: 1.530
N18-C5: 1.456
C17-C7: 1.557

angle: value (degrees)
C1-O2-C3: 114.1
O2-C3-O4: 123.7
O2-C3-C5: 109.7
O4-C3-C5: 126.4
C3-C5-C6: 114.2
C3-C5-N18: 112.1
C6-C5-N18: 105.8
C5-C6-C7: 102.0
C6-C7-Cl8: 102.3
C6-C7-N9: 114.5
C6-C7-C17: 104.3
Cl8-C7-N9: 110.4
Cl8-C7-C17: 111.3
N9-C7-C17: 113.4

**COC(=O)[C@@H]1C[C@]2(Cl)NCNC[C@@H](N(C)C)[C@@H]2N1C(C)(C)C**

bond: length (Å)
C1-O2: 1.430
O2-C3: 1.338
C3=O4: 1.207
C3-C5: 1.529
C5-C6: 1.530
C6-C7: 1.536
C7-Cl8: 1.888
C7-N9: 1.409
N9-C10: 1.448
C10-N11: 1.447
N11-C12: 1.459
C12-C13: 1.544
C13-N14: 1.467
N14-C15: 1.451
N14-C16: 1.447
C13-C17: 1.555
C17-N18: 1.460
N18-C19: 1.480
C19-C20: 1.533
C19-C21: 1.525
C19-C22: 1.529
N18-C5: 1.451
C17-C7: 1.560

angle: value (degrees)
C1-O2-C3: 114.4
O2-C3-O4: 123.2
O2-C3-C5: 111.5
O4-C3-C5: 125.2
C3-C5-C6: 111.5
C3-C5-N18: 112.6
C6-C5-N18: 106.8
C5-C6-C7: 104.6
C6-C7-Cl8: 107.4
C6-C7-N9: 110.7
C6-C7-C17: 105.6
Cl8-C7-N9: 110.1
Cl8-C7-C17: 106.4
N9-C7-C17: 116.2